## Deprotonation enthalpy by substituent, computed (gas phase, 298.15 K, machine-learned potential, ±0.02 eV)

substituent: molecule; product; deprotonation enthalpy (eV)
cyano: COCCC(O)C#N; COCCC([O-])C#N; 15.462
4-(trifluoromethyl)phenyl: COCCC(O)c1ccc(C(F)(F)F)cc1; COCCC([O-])c1ccc(C(F)(F)F)cc1; 15.601
4-pyridyl: COCCC(O)c1ccncc1; COCCC([O-])c1ccncc1; 15.665
hydroxymethyl: COCCC(O)CO; COCCC([O-])CO; 15.836
formyl: COCCC(O)C=O; COCCC([O-])C=O; 15.854
benzyl: COCCC(O)Cc1ccccc1; COCCC([O-])Cc1ccccc1; 15.898
phenyl: COCCC(O)c1ccccc1; COCCC([O-])c1ccccc1; 15.918
ethynyl: C#CC(O)CCOC; C#CC([O-])CCOC; 15.941

nitro: CC(CC(C)(C)C)[N+](=O)[O-]; C[C-](CC(C)(C)C)[N+](=O)[O-]; 15.336
azidocarbonyl: CC(CC(C)(C)C)C(=O)N=[N+]=[N-]; C[C-](CC(C)(C)C)C(=O)N=[N+]=[N-]; 15.364
acetyl: CC(=O)C(C)CC(C)(C)C; CC(=O)[C-](C)CC(C)(C)C; 15.862
carboxy: CC(CC(C)(C)C)C(=O)O; C[C-](CC(C)(C)C)C(=O)O; 15.873
methylsulfonyl: CC(CC(C)(C)C)S(C)(=O)=O; C[C-](CC(C)(C)C)S(C)(=O)=O; 15.881
methoxycarbonyl: COC(=O)C(C)CC(C)(C)C; COC(=O)[C-](C)CC(C)(C)C; 16.021
carbamoyl: CC(CC(C)(C)C)C(N)=O; C[C-](CC(C)(C)C)C(N)=O; 16.142
cyano: CC(C#N)CC(C)(C)C; C[C-](C#N)CC(C)(C)C; 16.168